Computed electron affinities of radicals (isolated molecules, 298.15 K, ±2 kJ/mol):

radical,anion,electron affinity (kJ/mol)
[NH]CC1CCC(C=O)C(Cl)C1,[NH-]CC1CCC(C=O)C(Cl)C1,114
C=CCC[C](CO)S(C)(=O)=O,C=CCC[C-](CO)S(C)(=O)=O,215
C=CCCC(C[O])S(C)(=O)=O,C=CCCC(C[O-])S(C)(=O)=O,271
[CH2]S(=O)(=O)C(CO)CCC=C,C=CCCC(CO)S([CH2-])(=O)=O,251